**Effects of one substituent (computed, isolated molecules, 298.15 K, ±0.5 kcal/mol)**

Bond dissociation enthalpy

| substituent | molecule | product | bond dissociation enthalpy (kcal/mol) |
| --- | --- | --- | --- |
| amino | COc1cccc(CCN)c1 | COc1c[c]ccc1 + [CH2]CN | 103.7 |
| acetoxy | COc1cccc(CCOC(C)=O)c1 | COc1c[c]ccc1 + [CH2]COC(C)=O | 103.8 |
| hydroxymethyl | COc1cccc(CCCO)c1 | COc1c[c]ccc1 + [CH2]CCO | 103.4 |
| carboxy | COc1cccc(CCC(=O)O)c1 | COc1c[c]ccc1 + [CH2]CC(=O)O | 103.2 |
| tert-butyl | COc1cccc(CCC(C)(C)C)c1 | COc1c[c]ccc1 + [CH2]CC(C)(C)C | 102.1 |

| substituent | molecule | product | bond dissociation enthalpy (kcal/mol) |
| --- | --- | --- | --- |
| silyl | CC#CCSSC[SiH3] | CC#CCSS[CH][SiH3] + [H] | 90.4 |
| 4-chlorophenyl | CC#CCSSCc1ccc(Cl)cc1 | CC#CCSS[CH]c1ccc(Cl)cc1 + [H] | 86.3 |
| 4-nitrophenyl | CC#CCSSCc1ccc([N+](=O)[O-])cc1 | CC#CCSS[CH]c1ccc([N+](=O)[O-])cc1 + [H] | 86.0 |
| benzyl | CC#CCSSCCc1ccccc1 | CC#CCSS[CH]Cc1ccccc1 + [H] | 94.2 |
| isopropyl | CC#CCSSCC(C)C | CC#CCSS[CH]C(C)C + [H] | 94.4 |

Deprotonation enthalpy

| substituent | molecule | product | deprotonation enthalpy (kcal/mol) |
| --- | --- | --- | --- |
| methylthio | CSc1nc(C(C)=O)c[nH]1 | CSc1nc(C(C)=O)c[n-]1 | 332.6 |
| methoxycarbonyl | COC(=O)c1nc(C(C)=O)c[nH]1 | COC(=O)c1nc(C(C)=O)c[n-]1 | 331.8 |
| nitro | CC(=O)c1c[nH]c([N+](=O)[O-])n1 | CC(=O)c1c[n-]c([N+](=O)[O-])n1 | 318.9 |
| fluoro | CC(=O)c1c[nH]c(F)n1 | CC(=O)c1c[n-]c(F)n1 | 327.4 |
| acetoxy | CC(=O)Oc1nc(C(C)=O)c[nH]1 | CC(=O)Oc1nc(C(C)=O)c[n-]1 | 331.9 |